**Calculated heats of reaction (isolated molecules, 298.15 K, ±3 kJ/mol)**

| reaction | ΔH (kJ/mol) | ΔG (kJ/mol) |
| --- | --- | --- |
| C=C(C)C1NC1c1ccc(C#N)cc1 + BrBr → CC(Br)(CBr)C1NC1c1ccc(C#N)cc1 | -113.4 | -61.6 |
| C=C(C)C1NC1c1ccc(C#N)cc1 + Br → CC(CBr)C1NC1c1ccc(C#N)cc1 | -57.2 | -11.1 |
| C=C(C)C1NC1c1ccc(C#N)cc1 + ClCl → C=C(C)C1(Cl)NC1c1ccc(C#N)cc1 + Cl | -121.3 | -117.8 |
| C=C(C)C1NC1c1ccc(C#N)cc1 + C → C=CC + CC1NC1c1ccc(C#N)cc1 | 24.8 | 15.6 |